Calculated effects of one substituent (gas phase, 298.15 K, from a machine-learned potential, ±2 kJ/mol)

Deprotonation enthalpy:

| substituent | molecule | product | deprotonation enthalpy (kJ/mol) |
| --- | --- | --- | --- |
| carbamoyl | CCC(=O)NCC(N)=O | CCC(=O)N[CH-]C(N)=O | 1524 |
| nitro | CCC(=O)NC[N+](=O)[O-] | CCC(=O)N[CH-][N+](=O)[O-] | 1444 |
| methylsulfonyl | CCC(=O)NCS(C)(=O)=O | CCC(=O)N[CH-]S(C)(=O)=O | 1502 |
| acetyl | CCC(=O)NCC(C)=O | CCC(=O)N[CH-]C(C)=O | 1478 |
| carboxy | CCC(=O)NCC(=O)O | CCC(=O)N[CH-]C(=O)O | 1494 |
| methoxycarbonyl | CCC(=O)NCC(=O)OC | CCC(=O)N[CH-]C(=O)OC | 1508 |
| cyano | CCC(=O)NCC#N | CCC(=O)N[CH-]C#N | 1503 |
| formyl | CCC(=O)NCC=O | CCC(=O)N[CH-]C=O | 1467 |

Hydration of the carbonyl group with O:

| substituent | molecule | product | reaction enthalpy (kJ/mol) |
| --- | --- | --- | --- |
| 4-pyridyl | N#CCC(C=O)c1ccncc1 | N#CCC(c1ccncc1)C(O)O | -36 |
| acetamido | CC(=O)NC(C=O)CC#N | CC(=O)NC(CC#N)C(O)O | -40 |
| vinyl | C=CC(C=O)CC#N | C=CC(CC#N)C(O)O | -39 |
| trimethylsilyl | C[Si](C)(C)C(C=O)CC#N | C[Si](C)(C)C(CC#N)C(O)O | -21 |
| H | N#CCCC=O | N#CCCC(O)O | -33 |
| phenoxy | N#CCC(C=O)Oc1ccccc1 | N#CCC(Oc1ccccc1)C(O)O | -44 |

Proton affinity:

| substituent | molecule | product | proton affinity (kJ/mol) |
| --- | --- | --- | --- |
| mercapto | O=CN(CS)Cc1ccco1 | [OH+]=CN(CS)Cc1ccco1 | 882 |
| trimethylsilyl | C[Si](C)(C)CN(C=O)Cc1ccco1 | C[Si](C)(C)CN(C=[OH+])Cc1ccco1 | 921 |
| methoxy | COCN(C=O)Cc1ccco1 | COCN(C=[OH+])Cc1ccco1 | 896 |
| vinyl | C=CCN(C=O)Cc1ccco1 | C=CCN(C=[OH+])Cc1ccco1 | 907 |
| H | CN(C=O)Cc1ccco1 | CN(C=[OH+])Cc1ccco1 | 900 |
| hydroxy | O=CN(CO)Cc1ccco1 | OCN(C=[OH+])Cc1ccco1 | 885 |